## Reaction enthalpies from bond strengths, computed (isolated molecules, 298.15 K, bond dissociation enthalpies in kcal/mol, machine-learned potential, ±0.5 kcal/mol)

C#Cc1ccnc(C#C)n1 + [H][H] (hydrogen) → C#Cc1ccncn1 + C#C (acetylene)
Broken: C-C in C#Cc1ccnc(C#C)n1 132.9, H-H in [H][H] (hydrogen) 104.1
Formed: C-H in C#Cc1ccncn1 109.0, C-H in C#C (acetylene) 133.2
ΔH = 237.0 - 242.2 = -5.2 kcal/mol

CC(=O)CCCCN + [H][H] (hydrogen) → C (methane) + NCCCCC=O
Broken: C-C in CC(=O)CCCCN 84.7, H-H in [H][H] (hydrogen) 104.1
Formed: C-H in C (methane) 104.7, C-H in NCCCCC=O 89.4
ΔH = 188.8 - 194.1 = -5.3 kcal/mol